Proton affinities, calculated (isolated molecules, 298.15 K, ±2 kJ/mol)

**CS(=O)c1ccncn1**

ion formed: atom, proton affinity (kJ/mol)
CS(=O)c1ccnc[nH+]1: N, 887
CS(=O)c1cc[nH+]cn1: N, 877
CS(=[OH+])c1ccncn1: O, 876

**CS(=O)c1nccc(-c2cccs2)n1**

CS(=O)c1nc(-c2cccs2)cc[nH+]1: N, 952
CS(=O)c1nccc(-c2cccs2)[nH+]1: N, 943
CS(=[OH+])c1nccc(-c2cccs2)n1: O, 936